Electron affinities of radicals, computed (isolated molecules, 298.15 K, ±2 kJ/mol)

radical	anion	electron affinity (kJ/mol)
FC1CCCC([S])N1	FC1CCCC([S-])N1	225.9
N#C[C]1CCCC(C(=O)O)N1	N#C[C-]1CCCC(C(=O)O)N1	147.5
N#CC1CCCC(C(=O)O)[N]1	N#CC1CCCC(C(=O)O)[N-]1	253.7
N#C[C]1CCCC(C=O)N1	N#C[C-]1CCCC(C=O)N1	132.1
N#CC1CCCC(C=O)[N]1	N#CC1CCCC(C=O)[N-]1	200.6